Calculated positions (Å), relaxed molecules. Atoms in the order of the SMILES, hydrogens last

**C=C[C@H](OC(=O)CC#N)C(=C)C**

| atom | x (Å) | y (Å) | z (Å) |
| --- | --- | --- | --- |
| C1 | -0.782 | 0.546 | 2.480 |
| C2 | 0.428 | 0.502 | 1.928 |
| C3 | 0.713 | 0.457 | 0.458 |
| O4 | -0.558 | 0.466 | -0.238 |
| C5 | -0.586 | 1.090 | -1.415 |
| O6 | 0.330 | 1.664 | -1.938 |
| C7 | -1.949 | 0.960 | -2.073 |
| C8 | -3.049 | 0.771 | -1.132 |
| N9 | -3.925 | 0.633 | -0.391 |
| C10 | 1.481 | -0.775 | 0.048 |
| C11 | 2.636 | -0.643 | -0.605 |
| C12 | 0.880 | -2.099 | 0.412 |
| H13 | -0.891 | 0.577 | 3.554 |
| H14 | -1.680 | 0.551 | 1.880 |
| H15 | 1.317 | 0.492 | 2.547 |
| H16 | 1.270 | 1.341 | 0.153 |
| H17 | -2.119 | 1.848 | -2.676 |
| H18 | -1.905 | 0.106 | -2.749 |
| H19 | 3.214 | -1.507 | -0.902 |
| H20 | 3.020 | 0.333 | -0.867 |
| H21 | 1.480 | -2.915 | 0.017 |
| H22 | 0.806 | -2.208 | 1.493 |
| H23 | -0.132 | -2.184 | 0.016 |

Bonds of each atom but hydrogen, with their lengths:
C1: C2 1.331, H13 1.080, H14 1.080
C2: C1 1.331, C3 1.498, H15 1.083
C3: C2 1.498, O4 1.449, C10 1.509, H16 1.088
O4: C3 1.449, C5 1.332
C5: O4 1.332, O6 1.201, C7 1.519
O6: C5 1.201
C7: C5 1.519, C8 1.460, H17 1.087, H18 1.090
C8: C7 1.460, N9 1.156
N9: C8 1.156
C10: C3 1.509, C11 1.333, C12 1.499
C11: C10 1.333, H19 1.081, H20 1.081
C12: C10 1.499, H21 1.087, H22 1.089, H23 1.090

Angles: C1–C2–C3 126°, C2–C3–O4 108°, C2–C3–C10 113°, O4–C3–C10 109°, C3–O4–C5 116°, O4–C5–O6 126°, O4–C5–C7 111°, O6–C5–C7 122°, C5–C7–C8 114°, C7–C8–N9 179°, C3–C10–C11 120°, C3–C10–C12 117°, C11–C10–C12 124°

**C/C(=C/[N+](=O)[O-])C(C)(C)C**

| atom | x (Å) | y (Å) | z (Å) |
| --- | --- | --- | --- |
| C1 | -0.395 | 1.463 | 1.582 |
| C2 | -0.457 | 0.751 | 0.256 |
| C3 | -1.231 | 1.330 | -0.663 |
| N4 | -1.416 | 0.885 | -2.039 |
| O5 | -2.563 | 0.639 | -2.382 |
| O6 | -0.437 | 0.833 | -2.773 |
| C7 | 0.384 | -0.513 | 0.093 |
| C8 | 0.589 | -1.186 | 1.456 |
| C9 | 1.756 | -0.108 | -0.462 |
| C10 | -0.264 | -1.557 | -0.823 |
| H11 | -0.809 | 0.853 | 2.383 |
| H12 | 0.640 | 1.683 | 1.842 |
| H13 | -0.943 | 2.403 | 1.546 |
| H14 | -1.842 | 2.196 | -0.463 |
| H15 | 1.114 | -0.544 | 2.161 |
| H16 | -0.361 | -1.484 | 1.900 |
| H17 | 1.189 | -2.085 | 1.316 |
| H18 | 1.655 | 0.336 | -1.451 |
| H19 | 2.248 | 0.610 | 0.195 |
| H20 | 2.394 | -0.990 | -0.535 |
| H21 | -0.271 | -1.260 | -1.867 |
| H22 | -1.286 | -1.770 | -0.511 |
| H23 | 0.306 | -2.483 | -0.756 |

Bonds of each atom but hydrogen, with their lengths:
C1: C2 1.506, H11 1.089, H12 1.090, H13 1.089
C2: C1 1.506, C3 1.334, C7 1.527
C3: C2 1.334, N4 1.458, H14 1.079
N4: C3 1.458, O5 1.222, O6 1.225
O5: N4 1.222
O6: N4 1.225
C7: C2 1.527, C8 1.534, C9 1.534, C10 1.533
C8: C7 1.534, H15 1.088, H16 1.090, H17 1.090
C9: C7 1.534, H18 1.089, H19 1.091, H20 1.091
C10: C7 1.533, H21 1.085, H22 1.090, H23 1.089

Angles: C1–C2–C3 115°, C1–C2–C7 118°, C3–C2–C7 127°, C2–C3–N4 126°, C3–N4–O5 116°, C3–N4–O6 119°, O5–N4–O6 125°, C2–C7–C8 110°, C2–C7–C9 108°, C2–C7–C10 113°, C8–C7–C9 109°, C8–C7–C10 107°, C9–C7–C10 110°

**C=C(C)/C=C\C(=O)Cc1ccccc1**

| atom | x (Å) | y (Å) | z (Å) |
| --- | --- | --- | --- |
| C1 | 2.543 | -1.491 | 2.388 |
| C2 | 1.423 | -0.925 | 1.908 |
| C3 | 1.396 | 0.523 | 1.521 |
| C4 | 0.258 | -1.793 | 1.736 |
| C5 | -1.006 | -1.495 | 1.386 |
| C6 | -1.626 | -0.159 | 1.189 |
| O7 | -1.558 | 0.731 | 2.011 |
| C8 | -2.361 | 0.046 | -0.127 |
| C9 | -1.351 | 0.485 | -1.158 |
| C10 | -0.995 | 1.831 | -1.252 |
| C11 | -0.006 | 2.239 | -2.138 |
| C12 | 0.645 | 1.304 | -2.937 |
| C13 | 0.296 | -0.039 | -2.849 |
| C14 | -0.696 | -0.445 | -1.963 |
| H15 | 3.444 | -0.912 | 2.534 |
| H16 | 2.574 | -2.540 | 2.650 |
| H17 | 2.402 | 0.935 | 1.565 |
| H18 | 1.019 | 0.647 | 0.504 |
| H19 | 0.745 | 1.097 | 2.177 |
| H20 | 0.474 | -2.847 | 1.872 |
| H21 | -1.683 | -2.324 | 1.210 |
| H22 | -3.116 | 0.815 | 0.025 |
| H23 | -2.841 | -0.881 | -0.441 |
| H24 | -1.491 | 2.556 | -0.619 |
| H25 | 0.259 | 3.285 | -2.203 |
| H26 | 1.416 | 1.620 | -3.625 |
| H27 | 0.796 | -0.771 | -3.467 |
| H28 | -0.960 | -1.492 | -1.892 |

Bonds of each atom but hydrogen, with their lengths:
C1: C2 1.344, H15 1.081, H16 1.082
C2: C1 1.344, C3 1.499, C4 1.463
C3: C2 1.499, H17 1.088, H18 1.092, H19 1.088
C4: C2 1.463, C5 1.345, H20 1.084
C5: C4 1.345, C6 1.486, H21 1.085
C6: C5 1.486, O7 1.213, C8 1.521
O7: C6 1.213
C8: C6 1.521, C9 1.509, H22 1.088, H23 1.090
C9: C8 1.509, C10 1.395, C14 1.394
C10: C9 1.395, C11 1.389, H24 1.083
C11: C10 1.389, C12 1.392, H25 1.081
C12: C11 1.392, C13 1.390, H26 1.081
C13: C12 1.390, C14 1.391, H27 1.081
C14: C9 1.394, C13 1.391, H28 1.082

Angles: C1–C2–C3 121°, C1–C2–C4 117°, C3–C2–C4 122°, C2–C4–C5 130°, C4–C5–C6 129°, C5–C6–O7 123°, C5–C6–C8 116°, O7–C6–C8 121°, C6–C8–C9 108°, C8–C9–C10 120°, C8–C9–C14 121°, C10–C9–C14 119°, C9–C10–C11 121°, C10–C11–C12 120°, C11–C12–C13 120°, C12–C13–C14 120°, C9–C14–C13 121°

**C/N=C(\CCO)c1ccc(Cl)cc1**

| atom | x (Å) | y (Å) | z (Å) |
| --- | --- | --- | --- |
| C1 | -1.383 | 1.391 | 2.493 |
| N2 | -1.348 | 0.516 | 1.329 |
| C3 | -0.391 | 0.613 | 0.487 |
| C4 | 0.781 | 1.554 | 0.622 |
| C5 | 2.023 | 0.815 | 1.121 |
| O6 | 1.818 | 0.216 | 2.389 |
| C7 | -0.413 | -0.323 | -0.674 |
| C8 | -1.360 | -1.354 | -0.710 |
| C9 | -1.414 | -2.240 | -1.772 |
| C10 | -0.510 | -2.102 | -2.820 |
| Cl11 | -0.569 | -3.210 | -4.147 |
| C12 | 0.439 | -1.093 | -2.813 |
| C13 | 0.482 | -0.210 | -1.739 |
| H14 | -2.215 | 1.090 | 3.122 |
| H15 | -1.545 | 2.429 | 2.194 |
| H16 | -0.463 | 1.341 | 3.076 |
| H17 | 1.007 | 2.024 | -0.336 |
| H18 | 0.541 | 2.350 | 1.323 |
| H19 | 2.339 | 0.067 | 0.389 |
| H20 | 2.840 | 1.523 | 1.254 |
| H21 | 1.185 | -0.498 | 2.284 |
| H22 | -2.054 | -1.439 | 0.112 |
| H23 | -2.145 | -3.034 | -1.795 |
| H24 | 1.132 | -0.999 | -3.635 |
| H25 | 1.227 | 0.571 | -1.754 |

Bonds of each atom but hydrogen, with their lengths:
C1: N2 1.457, H14 1.086, H15 1.092, H16 1.090
N2: C1 1.457, C3 1.278
C3: N2 1.278, C4 1.509, C7 1.491
C4: C3 1.509, C5 1.529, H17 1.091, H18 1.087
C5: C4 1.529, O6 1.417, H19 1.093, H20 1.089
O6: C5 1.417, H21 0.960
C7: C3 1.491, C8 1.400, C13 1.396
C8: C7 1.400, C9 1.384, H22 1.079
C9: C8 1.384, C10 1.391, H23 1.080
C10: C9 1.391, Cl11 1.730, C12 1.385
Cl11: C10 1.730
C12: C10 1.385, C13 1.391, H24 1.079
C13: C7 1.396, C12 1.391, H25 1.079

Angles: C1–N2–C3 120°, N2–C3–C4 125°, N2–C3–C7 117°, C4–C3–C7 118°, C3–C4–C5 111°, C4–C5–O6 112°, C3–C7–C8 119°, C3–C7–C13 122°, C8–C7–C13 118°, C7–C8–C9 121°, C8–C9–C10 119°, C9–C10–Cl11 119°, C9–C10–C12 121°, Cl11–C10–C12 120°, C10–C12–C13 119°, C7–C13–C12 121°

**C=C/C=N\OC(=O)C[C@H]1CO1**

| atom | x (Å) | y (Å) | z (Å) |
| --- | --- | --- | --- |
| C1 | -3.343 | 2.113 | -2.402 |
| C2 | -2.304 | 1.394 | -1.964 |
| C3 | -2.075 | 1.221 | -0.539 |
| N4 | -1.144 | 0.557 | 0.040 |
| O5 | -0.301 | -0.040 | -0.922 |
| C6 | 0.723 | -0.768 | -0.377 |
| O7 | 1.475 | -1.303 | -1.139 |
| C8 | 0.820 | -0.838 | 1.122 |
| C9 | 1.988 | -1.688 | 1.530 |
| C10 | 3.291 | -1.095 | 1.799 |
| O11 | 2.431 | -1.496 | 2.873 |
| H12 | -3.526 | 2.250 | -3.458 |
| H13 | -4.034 | 2.579 | -1.712 |
| H14 | -1.615 | 0.926 | -2.649 |
| H15 | -2.754 | 1.698 | 0.158 |
| H16 | -0.112 | -1.233 | 1.524 |
| H17 | 0.920 | 0.167 | 1.531 |
| H18 | 1.958 | -2.722 | 1.212 |
| H19 | 4.184 | -1.695 | 1.681 |
| H20 | 3.417 | -0.025 | 1.693 |

Bonds of each atom but hydrogen, with their lengths:
C1: C2 1.337, H12 1.080, H13 1.082
C2: C1 1.337, C3 1.454, H14 1.078
C3: C2 1.454, N4 1.282, H15 1.084
N4: C3 1.282, O5 1.412
O5: N4 1.412, C6 1.370
C6: O5 1.370, O7 1.197, C8 1.504
O7: C6 1.197
C8: C6 1.504, C9 1.501, H16 1.089, H17 1.090
C9: C8 1.501, C10 1.457, O11 1.427, H18 1.082
C10: C9 1.457, O11 1.433, H19 1.082, H20 1.083
O11: C9 1.427, C10 1.433

Angles: C1–C2–C3 120°, C2–C3–N4 128°, C3–N4–O5 110°, N4–O5–C6 114°, O5–C6–O7 117°, O5–C6–C8 118°, O7–C6–C8 125°, C6–C8–C9 110°, C8–C9–C10 121°, C8–C9–O11 115°, C10–C9–O11 60°, C9–C10–O11 59°, C9–O11–C10 61°

**C=C(/C=C\C(F)F)[Si](C)(C)C**

| atom | x (Å) | y (Å) | z (Å) |
| --- | --- | --- | --- |
| C1 | 0.072 | 0.928 | 1.743 |
| C2 | -0.198 | 0.598 | 0.469 |
| C3 | -0.161 | 1.622 | -0.591 |
| C4 | 0.843 | 2.472 | -0.839 |
| C5 | 2.126 | 2.491 | -0.090 |
| F6 | 2.155 | 3.524 | 0.803 |
| F7 | 3.151 | 2.711 | -0.960 |
| Si8 | -0.648 | -1.161 | -0.023 |
| C9 | -0.656 | -2.245 | 1.495 |
| C10 | -2.338 | -1.150 | -0.818 |
| C11 | 0.619 | -1.767 | -1.251 |
| H12 | 0.056 | 0.188 | 2.533 |
| H13 | 0.294 | 1.949 | 2.032 |
| H14 | -1.020 | 1.664 | -1.253 |
| H15 | 0.773 | 3.191 | -1.645 |
| H16 | 2.333 | 1.574 | 0.456 |
| H17 | -0.913 | -3.269 | 1.219 |
| H18 | -1.388 | -1.906 | 2.228 |
| H19 | 0.323 | -2.269 | 1.976 |
| H20 | -2.358 | -0.524 | -1.711 |
| H21 | -3.096 | -0.776 | -0.128 |
| H22 | -2.623 | -2.159 | -1.117 |
| H23 | 0.684 | -1.097 | -2.110 |
| H24 | 0.362 | -2.761 | -1.621 |
| H25 | 1.611 | -1.824 | -0.799 |

Bonds of each atom but hydrogen, with their lengths:
C1: C2 1.343, H12 1.083, H13 1.084
C2: C1 1.343, C3 1.474, Si8 1.881
C3: C2 1.474, C4 1.339, H14 1.085
C4: C3 1.339, C5 1.486, H15 1.082
C5: C4 1.486, F6 1.366, F7 1.362, H16 1.087
F6: C5 1.366
F7: C5 1.362
Si8: C2 1.881, C9 1.865, C10 1.868, C11 1.866
C9: Si8 1.865, H17 1.091, H18 1.090, H19 1.091
C10: Si8 1.868, H20 1.091, H21 1.091, H22 1.090
C11: Si8 1.866, H23 1.091, H24 1.091, H25 1.092

Angles: C1–C2–C3 120°, C1–C2–Si8 122°, C3–C2–Si8 118°, C2–C3–C4 126°, C3–C4–C5 124°, C4–C5–F6 111°, C4–C5–F7 109°, F6–C5–F7 106°, C2–Si8–C9 109°, C2–Si8–C10 109°, C2–Si8–C11 108°, C9–Si8–C10 110°, C9–Si8–C11 110°, C10–Si8–C11 110°